**Computed electron affinities of radicals (isolated molecules, 298.15 K, ±2 kJ/mol)**

{"radical": "[C]#CCC1CC1NC(C)=O", "anion": "[C-]#CCC1CC1NC(C)=O", "electron_affinity_kj_per_mol": 341.4}
{"radical": "C#CCC1CC1[N]C(C)=O", "anion": "C#CCC1CC1[N-]C(C)=O", "electron_affinity_kj_per_mol": 251.9}
{"radical": "C#CCC1CC1NC([CH2])=O", "anion": "C#CCC1CC1NC([CH2-])=O", "electron_affinity_kj_per_mol": 173.7}